**Conformers (computed, isolated molecules, atoms numbered as in the SMILES, hydrogens last, ±0.1 kcal/mol)**

**O=[N+]([O-])/C=C\C=C\c1ccc(Cl)cc1**

{"conformer": "1", "shape": "O1-N2-C4-C5 2°; C4-C5-C6-C7 180°; C6-C7-C8-C9 -180°", "delta_e_kcal_per_mol": 0.00}
{"conformer": "2", "shape": "O1-N2-C4-C5 13°; C4-C5-C6-C7 -30°; C6-C7-C8-C9 -9°", "delta_e_kcal_per_mol": 6.52}

**COC[C@H](O)CF**

{"conformer": "1", "shape": "C1-O2-C3-C4 -179°; O2-C3-C4-O5 55°; C3-C4-O5-H14 -41°; C3-C4-C6-F7 -62°; hydrogen bond O5-H···O2 2.21 Å", "delta_e_kcal_per_mol": 0.00}
{"conformer": "2", "shape": "C1-O2-C3-C4 178°; O2-C3-C4-O5 -58°; C3-C4-O5-H14 45°; C3-C4-C6-F7 -64°; hydrogen bond O5-H···O2 2.24 Å", "delta_e_kcal_per_mol": 0.39}
{"conformer": "3", "shape": "C1-O2-C3-C4 -180°; O2-C3-C4-O5 -175°; C3-C4-O5-H14 -75°; C3-C4-C6-F7 65°", "delta_e_kcal_per_mol": 0.68}
{"conformer": "4", "shape": "C1-O2-C3-C4 -84°; O2-C3-C4-O5 -55°; C3-C4-O5-H14 38°; C3-C4-C6-F7 -67°; hydrogen bond O5-H···O2 2.23 Å", "delta_e_kcal_per_mol": 1.54}
{"conformer": "5", "shape": "C1-O2-C3-C4 175°; O2-C3-C4-O5 -56°; C3-C4-O5-H14 49°; C3-C4-C6-F7 -167°", "delta_e_kcal_per_mol": 1.69}

**COC(=O)[C@H]1CCCC[C@@H](S(C)(=O)=O)C1**

{"conformer": "1", "shape": "C1-O2-C3-O4 1°; O2-C3-C5-C6 58°; C9-C10-S11-C12 -172°", "delta_e_kcal_per_mol": 0.00}
{"conformer": "2", "shape": "C1-O2-C3-O4 -1°; O2-C3-C5-C6 154°; C9-C10-S11-C12 -176°", "delta_e_kcal_per_mol": 0.01}
{"conformer": "3", "shape": "C1-O2-C3-O4 -1°; O2-C3-C5-C6 118°; C9-C10-S11-C12 71°", "delta_e_kcal_per_mol": 0.55}
{"conformer": "4", "shape": "C1-O2-C3-O4 0°; O2-C3-C5-C6 -65°; C9-C10-S11-C12 63°", "delta_e_kcal_per_mol": 0.69}
{"conformer": "5", "shape": "C1-O2-C3-O4 -2°; O2-C3-C5-C6 153°; C9-C10-S11-C12 -67°", "delta_e_kcal_per_mol": 0.74}

**CS[C@H]1CO[C@H](C(N)=O)C1**

{"conformer": "1", "shape": "C1-S2-C3-C4 176°; O5-C6-C7-N8 8°; C6-C7-N8-H18 173°", "delta_e_kcal_per_mol": 0.00}
{"conformer": "2", "shape": "C1-S2-C3-C4 69°; O5-C6-C7-N8 3°; C6-C7-N8-H18 6°", "delta_e_kcal_per_mol": 0.18}
{"conformer": "3", "shape": "C1-S2-C3-C4 176°; O5-C6-C7-N8 -7°; C6-C7-N8-H18 10°", "delta_e_kcal_per_mol": 0.47}

**OC[C@H]1C[C@H]1Cl**

{"conformer": "1", "shape": "H7-O1-C2-C3 66°; O1-C2-C3-C4 -148°", "delta_e_kcal_per_mol": 0.00}
{"conformer": "2", "shape": "H7-O1-C2-C3 -71°; O1-C2-C3-C4 -15°", "delta_e_kcal_per_mol": 1.24}
{"conformer": "3", "shape": "H7-O1-C2-C3 -58°; O1-C2-C3-C4 86°", "delta_e_kcal_per_mol": 1.84}
{"conformer": "4", "shape": "H7-O1-C2-C3 175°; O1-C2-C3-C4 -159°", "delta_e_kcal_per_mol": 2.12}

**OC[C@H]1C[C@@H]1Cl**

{"conformer": "1", "shape": "H7-O1-C2-C3 52°; O1-C2-C3-C4 -156°", "delta_e_kcal_per_mol": 0.00}
{"conformer": "2", "shape": "H7-O1-C2-C3 -53°; O1-C2-C3-C4 84°", "delta_e_kcal_per_mol": 0.19}
{"conformer": "3", "shape": "H7-O1-C2-C3 -179°; O1-C2-C3-C4 -34°", "delta_e_kcal_per_mol": 0.21}
{"conformer": "4", "shape": "H7-O1-C2-C3 -84°; O1-C2-C3-C4 -37°", "delta_e_kcal_per_mol": 0.81}
{"conformer": "5", "shape": "H7-O1-C2-C3 -174°; O1-C2-C3-C4 -152°", "delta_e_kcal_per_mol": 0.83}